Bond strengths, calculated (isolated molecules, 298.15 K, ±0.02 eV)

NN1CCC(C(=O)O)CC1:

bond: radicals formed, bond dissociation enthalpy (eV)
N-N: [NH2] + O=C(O)C1CC[N]CC1, 2.807
C-C: NN1CC[CH]CC1 + O=[C]O, 3.990
C-O: NN1CCC([C]=O)CC1 + [OH], 4.738
N-H: [NH]N1CCC(C(=O)O)CC1 + [H], 3.543
C-H: NN1[CH]CC(C(=O)O)CC1 + [H], 4.027
C-H: NN1C[CH]C(C(=O)O)CC1 + [H], 4.375
C-H: NN1CC[C](C(=O)O)CC1 + [H], 3.946
O-H: NN1CCC(C([O])=O)CC1 + [H], 4.735

NN1CCC(C2CC2)CC1:

N-N: [NH2] + C1CC(C2CC2)CC[N]1, 2.789
C-C: NN1CC[CH]CC1 + [CH]1CC1, 4.277
N-H: [NH]N1CCC(C2CC2)CC1 + [H], 3.524
C-H: NN1[CH]CC(C2CC2)CC1 + [H], 4.086
C-H: NN1C[CH]C(C2CC2)CC1 + [H], 4.355
C-H: NN1CC[C](C2CC2)CC1 + [H], 4.241
C-H: NN1CCC([C]2CC2)CC1 + [H], 4.625
C-H: NN1CCC(C2[CH]C2)CC1 + [H], 4.719

NN1CCC(C=O)CC1:

N-N: [NH2] + O=CC1CC[N]CC1, 2.808
C-C: NN1CC[CH]CC1 + [CH]=O, 3.594
N-H: [NH]N1CCC(C=O)CC1 + [H], 3.563
C-H: NN1[CH]CC(C=O)CC1 + [H], 4.026
C-H: NN1C[CH]C(C=O)CC1 + [H], 4.351
C-H: NN1CC[C](C=O)CC1 + [H], 3.782
C-H: NN1CCC([C]=O)CC1 + [H], 3.873

NN1CCC(F)CC1:

N-N: [NH2] + FC1CC[N]CC1, 2.786
C-F: NN1CC[CH]CC1 + [F], 5.006
N-H: [NH]N1CCC(F)CC1 + [H], 3.546
C-H: NN1[CH]CC(F)CC1 + [H], 4.038
C-H: NN1C[CH]C(F)CC1 + [H], 4.393
C-H: NN1CC[C](F)CC1 + [H], 4.288

NN1CCC(O)CC1:

N-N: [NH2] + OC1CC[N]CC1, 2.781
C-O: NN1CC[CH]CC1 + [OH], 4.154
N-H: [NH]N1CCC(O)CC1 + [H], 3.537
C-H: NN1[CH]CC(O)CC1 + [H], 4.020
C-H: NN1C[CH]C(O)CC1 + [H], 4.372
C-H: NN1CC[C](O)CC1 + [H], 4.089
O-H: NN1CCC([O])CC1 + [H], 4.589

NN1CCC(S)CC1:

N-N: [NH2] + SC1CC[N]CC1, 2.742
C-S: NN1CC[CH]CC1 + [SH], 3.200
N-H: [NH]N1CCC(S)CC1 + [H], 3.488
C-H: NN1[CH]CC(S)CC1 + [H], 3.977
C-H: NN1C[CH]C(S)CC1 + [H], 4.277
C-H: NN1CC[C](S)CC1 + [H], 4.003
S-H: NN1CCC([S])CC1 + [H], 3.749